**Reaction energies (computed, isolated molecules, 298.15 K, ±0.7 kcal/mol)**

reaction	type	reaction enthalpy (kcal/mol)
CS(=O)CN=CCF + water, O → CSCN=CCF + hydrogen peroxide, OO	reverse of the oxidation of the sulfur atom with hydrogen peroxide	53.4
CSCNCCF → CSCN=CCF + hydrogen, [H][H]	reverse of the hydrogenation of the C=N bond	25.1
C=NCSC + CCF → CSCN=CCF + methane, C	reverse of the exchange of groups with methane	-4.7
FCC=NCSCCl + hydrogen chloride, Cl → CSCN=CCF + chlorine, ClCl	reverse of the chlorination of a saturated carbon	27.6
CC=NCSC + fluoromethane, CF → CSCN=CCF + methane, C	reverse of the exchange of groups with methane	-2.4
CSCN=CC(F)Cl + hydrogen chloride, Cl → CSCN=CCF + chlorine, ClCl	reverse of the chlorination of a saturated carbon	30.1
ammonia, N + O=C(O)c1cc(CO)ccn1 → NC(=O)c1cc(CO)ccn1 + water, O	reverse of the hydrolysis of the C(=O)-N bond	-3.3
NC(=O)c1cc(CO)c(Cl)cn1 + hydrogen chloride, Cl → NC(=O)c1cc(CO)ccn1 + chlorine, ClCl	reverse of the chlorination of the aromatic ring	28.3
NC(=O)c1cc(C(O)Cl)ccn1 + hydrogen chloride, Cl → NC(=O)c1cc(CO)ccn1 + chlorine, ClCl	reverse of the chlorination of a saturated carbon	32.1
NC(=O)c1nccc(CO)c1Cl + hydrogen chloride, Cl → NC(=O)c1cc(CO)ccn1 + chlorine, ClCl	reverse of the chlorination of the aromatic ring	23.3
NC(=O)c1cc(C=O)ccn1 + hydrogen, [H][H] → NC(=O)c1cc(CO)ccn1	reverse of the loss of hydrogen from the alcohol	-16.4
methanol, CO + Cc1ccnc(C(N)=O)c1 → NC(=O)c1cc(CO)ccn1 + methane, C	reverse of the exchange of groups with methane	-4.0
NC(=O)c1cc(CO)cc([N+](=O)[O-])n1 + water, O → NC(=O)c1cc(CO)ccn1 + nitric acid, O[N+](=O)[O-]	reverse of the nitration of the aromatic ring with nitric acid	28.5
Cc1cc(CO)ccn1 + formamide, NC=O → NC(=O)c1cc(CO)ccn1 + methane, C	reverse of the exchange of groups with methane	-11.2
propane, CCC + Cc1coc(Cc2ccccc2)n1 → CC(C)c1coc(Cc2ccccc2)n1 + methane, C	reverse of the exchange of groups with methane	-4.3
CC(C)c1coc(Cc2ccc(Cl)cc2)n1 + hydrogen chloride, Cl → CC(C)c1coc(Cc2ccccc2)n1 + chlorine, ClCl	reverse of the chlorination of the aromatic ring	29.3
CC(C)c1coc(Cc2cccc([N+](=O)[O-])c2)n1 + water, O → CC(C)c1coc(Cc2ccccc2)n1 + nitric acid, O[N+](=O)[O-]	reverse of the nitration of the aromatic ring with nitric acid	30.5
CC(C)c1coc(Cc2ccc([N+](=O)[O-])cc2)n1 + water, O → CC(C)c1coc(Cc2ccccc2)n1 + nitric acid, O[N+](=O)[O-]	reverse of the nitration of the aromatic ring with nitric acid	30.7
CC(C)(Cl)c1coc(Cc2ccccc2)n1 + hydrogen chloride, Cl → CC(C)c1coc(Cc2ccccc2)n1 + chlorine, ClCl	reverse of the chlorination of a saturated carbon	32.1
ethane, CC + CCc1coc(Cc2ccccc2)n1 → CC(C)c1coc(Cc2ccccc2)n1 + methane, C	reverse of the exchange of groups with methane	-4.4
CC(C)c1coc(Cc2ccccc2Cl)n1 + hydrogen chloride, Cl → CC(C)c1coc(Cc2ccccc2)n1 + chlorine, ClCl	reverse of the chlorination of the aromatic ring	28.9
CC(CCl)c1coc(Cc2ccccc2)n1 + hydrogen chloride, Cl → CC(C)c1coc(Cc2ccccc2)n1 + chlorine, ClCl	reverse of the chlorination of a saturated carbon	28.7
C=CC1CCC(CC)C1 → C#CC1CCC(CC)C1 + hydrogen, [H][H]	reverse of the hydrogenation of the C#C bond to C=C	40.6
C#CC1CCC(C)C1 + ethane, CC → C#CC1CCC(CC)C1 + methane, C	reverse of the exchange of groups with methane	-2.5
C#CC1CCC(Cl)(CC)C1 + hydrogen chloride, Cl → C#CC1CCC(CC)C1 + chlorine, ClCl	reverse of the chlorination of a saturated carbon	34.4
C#CC1CCC(CC)C1Cl + hydrogen chloride, Cl → C#CC1CCC(CC)C1 + chlorine, ClCl	reverse of the chlorination of a saturated carbon	32.0
acetylene, C#C + CCC1CCC(C)C1 → C#CC1CCC(CC)C1 + methane, C	reverse of the exchange of groups with methane	-6.7